## Vibrations (computed, gas phase, harmonic)

### COC(=O)[C@]12CC[C@]1(B(O)O)S[C@H]1O[C@@H](C)[C@H](CN)C[C@]1(S)CN2, C14H25BN2O5S2

Vibrational wavenumbers, cm⁻¹: 35, 45, 61, 88, 94, 102, 109, 135, 142, 154, 158, 173, 179, 186, 203, 211, 225, 232, 237, 258, 268, 273, 299, 322, 323, 334, 346, 355, 362, 386, 399, 404, 431, 454, 475, 478, 506, 514, 538, 543, 576, 603, 609, 623, 651, 668, 694, 760, 796, 813, 823, 833, 851, 858, 866, 887, 917, 923, 939, 945, 962, 972, 1008, 1009, 1021, 1030, 1034, 1052, 1061, 1068, 1083, 1090, 1105, 1119, 1125, 1146, 1152, 1157, 1180, 1184, 1195, 1208, 1219, 1229, 1235, 1253, 1256, 1268, 1286, 1310, 1326, 1330, 1334, 1344, 1361, 1373, 1385, 1388, 1399, 1406, 1416, 1422, 1432, 1475, 1475, 1487, 1490, 1496, 1496, 1505, 1506, 1510, 1520, 1538, 1659, 1774, 2692, 2964, 2999, 3002, 3013, 3030, 3047, 3051, 3056, 3065, 3079, 3105, 3110, 3127, 3138, 3146, 3149, 3150, 3171, 3178, 3500, 3534, 3588, 3783, 3845
Zero-point energy: 254.5 kcal/mol
Entropy at 298.15 K (vibrations below 60 cm^-1 counted as 60): 680.5 J/(mol K)
Rotational constants (GHz): 0.338, 0.167, 0.148

### O=C(/C=C\Oc1ccccc1)CC1CCC1, C14H16O2

Vibrational wavenumbers, cm⁻¹: 25, 30, 37, 58, 84, 92, 128, 152, 190, 258, 283, 328, 358, 402, 420, 431, 502, 544, 560, 592, 622, 647, 703, 730, 769, 776, 795, 804, 840, 841, 882, 894, 915, 918, 937, 966, 973, 983, 990, 1003, 1017, 1038, 1048, 1066, 1098, 1124, 1152, 1172, 1187, 1196, 1212, 1224, 1254, 1257, 1259, 1269, 1279, 1292, 1296, 1323, 1352, 1355, 1411, 1440, 1445, 1484, 1490, 1492, 1518, 1530, 1642, 1644, 1690, 1720, 3028, 3046, 3048, 3062, 3067, 3078, 3109, 3123, 3135, 3168, 3188, 3195, 3203, 3207, 3210, 3216
Zero-point energy: 168.0 kcal/mol
Entropy at 298.15 K (vibrations below 60 cm^-1 counted as 60): 517.7 J/(mol K)
Rotational constants (GHz): 1.037, 0.226, 0.196